## Enthalpies of homolysis (computed, isolated molecules, 298.15 K, machine-learned potential, ±0.5 kcal/mol)

### CC(C)C=CC=N

bond	radicals formed	enthalpy of homolysis (kcal/mol)
C-H	CC(C)[C]=CC=N + [H]	108.8
C-H	CC(C)C=[C]C=N + [H]	106.0
C-C	[CH]=CC(C)C + [CH]=N	104.0
C-H	[CH2]C(C)C=CC=N + [H]	102.0
C-C	C[CH]C + [CH]=CC=N	100.6
C-H	CC(C)C=C[C]=N + [H]	96.7
N-H	CC(C)C=CC=[N] + [H]	91.0
C-H	C[C](C)C=CC=N + [H]	78.9
C-C	[CH3] + C[CH]C=CC=N	70.2

### CC(=O)CCC(C)Cc1ccccc1

bond	radicals formed	enthalpy of homolysis (kcal/mol)
C-H	CC(=O)CCC(C)Cc1cc[c]cc1 + [H]	113.0
C-H	CC(=O)CCC(C)Cc1c[c]ccc1 + [H]	112.5
C-H	CC(=O)CCC(C)Cc1[c]cccc1 + [H]	112.4
C-C	[CH2]C(C)CCC(C)=O + [c]1ccccc1	103.5
C-H	[CH2]C(CCC(C)=O)Cc1ccccc1 + [H]	101.5
C-H	CC(=O)C[CH]C(C)Cc1ccccc1 + [H]	99.0
C-H	[CH2]C(=O)CCC(C)Cc1ccccc1 + [H]	96.6
C-H	C[C](CCC(C)=O)Cc1ccccc1 + [H]	96.4
C-H	CC(=O)[CH]CC(C)Cc1ccccc1 + [H]	89.8
C-C	[CH2]CC(C)=O + C[CH]Cc1ccccc1	88.6
C-C	CC(=O)CC[CH]Cc1ccccc1 + [CH3]	87.6
C-H	CC(=O)CCC(C)[CH]c1ccccc1 + [H]	86.3
C-C	[CH3] + CC(CC[C]=O)Cc1ccccc1	84.8
C-C	[CH2]C(C)=O + [CH2]C(C)Cc1ccccc1	84.2
C-C	C[C]=O + [CH2]CC(C)Cc1ccccc1	83.7
C-C	C[CH]CCC(C)=O + [CH2]c1ccccc1	76.6

### CC(=O)OCOB(O)O

bond	radicals formed	enthalpy of homolysis (kcal/mol)
B-O	CC(=O)OCO[B]O + [OH]	153.4
B-O	CC(=O)OC[O] + O[B]O	135.0
O-H	CC(=O)OCOB([O])O + [H]	119.3
C-O	[CH2]OC(C)=O + [O]B(O)O	100.1
C-H	CC(=O)O[CH]OB(O)O + [H]	99.9
C-H	[CH2]C(=O)OCOB(O)O + [H]	99.6
C-O	C[C]=O + [O]COB(O)O	97.2
C-C	[CH3] + O=[C]OCOB(O)O	94.7
C-O	CC([O])=O + [CH2]OB(O)O	90.8

### C#CCC(=O)Nc1cccc(C(C)(C)C)c1

bond	radicals formed	enthalpy of homolysis (kcal/mol)
C-H	[C]#CCC(=O)Nc1cccc(C(C)(C)C)c1 + [H]	133.5
C-C	[C]#C + [CH2]C(=O)Nc1cccc(C(C)(C)C)c1	121.8
C-H	C#CCC(=O)Nc1[c]ccc(C(C)(C)C)c1 + [H]	113.5
C-N	C#CCC([NH])=O + CC(C)(C)c1c[c]ccc1	113.2
C-H	C#CCC(=O)Nc1c[c]cc(C(C)(C)C)c1 + [H]	112.5
C-H	C#CCC(=O)Nc1cc[c]c(C(C)(C)C)c1 + [H]	112.1
C-H	C#CCC(=O)Nc1[c]c(C(C)(C)C)ccc1 + [H]	111.8
C-H	C#CCC(=O)Nc1cccc(C([CH2])(C)C)c1 + [H]	102.4
C-C	C#CCC(=O)Nc1c[c]ccc1 + C[C](C)C	98.7
N-H	C#CCC(=O)[N]c1cccc(C(C)(C)C)c1 + [H]	98.0
C-N	C#CC[C]=O + CC(C)(C)c1cccc([NH])c1	86.7
C-H	C#C[CH]C(=O)Nc1cccc(C(C)(C)C)c1 + [H]	86.5
C-C	C#C[CH2] + CC(C)(C)c1cccc(N[C]=O)c1	76.9
C-C	C#CCC(=O)Nc1cccc([C](C)C)c1 + [CH3]	76.0